Effects of one substituent (computed, gas phase, 298.15 K, ±2 kJ/mol)

Bond dissociation enthalpy:

substituent: molecule; product; bond dissociation enthalpy (kJ/mol)
phenyl: NC(N)C(=O)NCc1ccccc1; N[CH]N + O=[C]NCc1ccccc1; 351
methoxycarbonyl: COC(=O)CNC(=O)C(N)N; COC(=O)CN[C]=O + N[CH]N; 350
isopropyl: CC(C)CNC(=O)C(N)N; CC(C)CN[C]=O + N[CH]N; 349
methyl: CCNC(=O)C(N)N; CCN[C]=O + N[CH]N; 349
acetyl: CC(=O)CNC(=O)C(N)N; CC(=O)CN[C]=O + N[CH]N; 349
H: CNC(=O)C(N)N; CN[C]=O + N[CH]N; 349
methylthio: CSCNC(=O)C(N)N; CSCN[C]=O + N[CH]N; 349
mercapto: NC(N)C(=O)NCS; N[CH]N + O=[C]NCS; 354
cyclopropyl: NC(N)C(=O)NCC1CC1; N[CH]N + O=[C]NCC1CC1; 349
acetoxy: CC(=O)OCNC(=O)C(N)N; CC(=O)OCN[C]=O + N[CH]N; 349
methylsulfonyl: CS(=O)(=O)CNC(=O)C(N)N; CS(=O)(=O)CN[C]=O + N[CH]N; 358
trifluoromethyl: NC(N)C(=O)NCC(F)(F)F; N[CH]N + O=[C]NCC(F)(F)F; 356
methoxy: COCNC(=O)C(N)N; COCN[C]=O + N[CH]N; 349
acetamido: CC(=O)NCNC(=O)C(N)N; CC(=O)NCN[C]=O + N[CH]N; 351
tert-butyl: CC(C)(C)CNC(=O)C(N)N; CC(C)(C)CN[C]=O + N[CH]N; 350
dimethylamino: CN(C)CNC(=O)C(N)N; CN(C)CN[C]=O + N[CH]N; 348
carbamoyl: NC(=O)CNC(=O)C(N)N; NC(=O)CN[C]=O + N[CH]N; 349
formyl: NC(N)C(=O)NCC=O; N[CH]N + O=[C]NCC=O; 350
amino: NCNC(=O)C(N)N; NCN[C]=O + N[CH]N; 349
chloro: NC(N)C(=O)NCCl; N[CH]N + O=[C]NCCl; 355
nitro: NC(N)C(=O)NC[N+](=O)[O-]; N[CH]N + O=[C]NC[N+](=O)[O-]; 361
fluoro: NC(N)C(=O)NCF; N[CH]N + O=[C]NCF; 352
ethyl: CCCNC(=O)C(N)N; CCCN[C]=O + N[CH]N; 349
bromo: NC(N)C(=O)NCBr; N[CH]N + O=[C]NCBr; 356
cyano: N#CCNC(=O)C(N)N; N#CCN[C]=O + N[CH]N; 357
aminomethyl: NCCNC(=O)C(N)N; NCCN[C]=O + N[CH]N; 340
benzyl: NC(N)C(=O)NCCc1ccccc1; N[CH]N + O=[C]NCCc1ccccc1; 353
fluoromethyl: NC(N)C(=O)NCCF; N[CH]N + O=[C]NCCF; 352
vinyl: C=CCNC(=O)C(N)N; C=CCN[C]=O + N[CH]N; 349
carboxy: NC(N)C(=O)NCC(=O)O; N[CH]N + O=[C]NCC(=O)O; 350
hydroxymethyl: NC(N)C(=O)NCCO; N[CH]N + O=[C]NCCO; 348
ethynyl: C#CCNC(=O)C(N)N; C#CCN[C]=O + N[CH]N; 350
hydroxy: NC(N)C(=O)NCO; N[CH]N + O=[C]NCO; 353

Deprotonation enthalpy:

substituent: molecule; product; deprotonation enthalpy (kJ/mol)
carbamoyl: CC(OS(C)(=O)=O)C(N)=O; C[C-](OS(C)(=O)=O)C(N)=O; 1501
acetyl: CC(=O)C(C)OS(C)(=O)=O; CC(=O)[C-](C)OS(C)(=O)=O; 1468
methylsulfonyl: CC(OS(C)(=O)=O)S(C)(=O)=O; C[C-](OS(C)(=O)=O)S(C)(=O)=O; 1473
carboxy: CC(OS(C)(=O)=O)C(=O)O; C[C-](OS(C)(=O)=O)C(=O)O; 1472
formyl: CC(C=O)OS(C)(=O)=O; C[C-](C=O)OS(C)(=O)=O; 1444
methoxycarbonyl: COC(=O)C(C)OS(C)(=O)=O; COC(=O)[C-](C)OS(C)(=O)=O; 1487

Proton affinity:

substituent: molecule; product; proton affinity (kJ/mol)
hydroxy: O=C(NCO)NCCl; OCNC(=[OH+])NCCl; 879
fluoro: O=C(NCF)NCCl; [OH+]=C(NCF)NCCl; 863
mercapto: O=C(NCS)NCCl; [OH+]=C(NCS)NCCl; 885
nitro: O=C(NCCl)NC[N+](=O)[O-]; O=[N+]([O-])CNC(=[OH+])NCCl; 856
trifluoromethyl: O=C(NCCl)NCC(F)(F)F; [OH+]=C(NCCl)NCC(F)(F)F; 860
formyl: O=CCNC(=O)NCCl; O=CCNC(=[OH+])NCCl; 879
H: CNC(=O)NCCl; CNC(=[OH+])NCCl; 888
hydroxymethyl: O=C(NCCl)NCCO; OCCNC(=[OH+])NCCl; 931
cyclopropyl: O=C(NCCl)NCC1CC1; [OH+]=C(NCCl)NCC1CC1; 898
methoxy: COCNC(=O)NCCl; COCNC(=[OH+])NCCl; 897
benzyl: O=C(NCCl)NCCc1ccccc1; [OH+]=C(NCCl)NCCc1ccccc1; 921
methylthio: CSCNC(=O)NCCl; CSCNC(=[OH+])NCCl; 904
cyano: N#CCNC(=O)NCCl; N#CCNC(=[OH+])NCCl; 853
tert-butyl: CC(C)(C)CNC(=O)NCCl; CC(C)(C)CNC(=[OH+])NCCl; 903
acetoxy: CC(=O)OCNC(=O)NCCl; CC(=O)OCNC(=[OH+])NCCl; 914
amino: NCNC(=O)NCCl; NCNC(=[OH+])NCCl; 919
acetyl: CC(=O)CNC(=O)NCCl; CC(=O)CNC(=[OH+])NCCl; 909
bromo: O=C(NCCl)NCBr; [OH+]=C(NCCl)NCBr; 869
acetamido: CC(=O)NCNC(=O)NCCl; CC(=O)NCNC(=[OH+])NCCl; 932
phenyl: O=C(NCCl)NCc1ccccc1; [OH+]=C(NCCl)NCc1ccccc1; 913
vinyl: C=CCNC(=O)NCCl; C=CCNC(=[OH+])NCCl; 904
carbamoyl: NC(=O)CNC(=O)NCCl; NC(=O)CNC(=[OH+])NCCl; 929
isopropyl: CC(C)CNC(=O)NCCl; CC(C)CNC(=[OH+])NCCl; 895
ethynyl: C#CCNC(=O)NCCl; C#CCNC(=[OH+])NCCl; 889
carboxy: O=C(O)CNC(=O)NCCl; O=C(O)CNC(=[OH+])NCCl; 880
methoxycarbonyl: COC(=O)CNC(=O)NCCl; COC(=O)CNC(=[OH+])NCCl; 909
chloro: O=C(NCCl)NCCl; [OH+]=C(NCCl)NCCl; 865
ethyl: CCCNC(=O)NCCl; CCCNC(=[OH+])NCCl; 896
methylsulfonyl: CS(=O)(=O)CNC(=O)NCCl; CS(=O)(=O)CNC(=[OH+])NCCl; 880
methyl: CCNC(=O)NCCl; CCNC(=[OH+])NCCl; 892